## Reaction energies, computed (isolated molecules, 298.15 K, ±0.7 kcal/mol)

reaction,heat of reaction (kcal/mol),Gibbs energy of reaction (kcal/mol)
CC(C)(C)C1CCCC(N)O1 + chlorine (ClCl) -> CC(C)(C)C1CCCC(N)(Cl)O1 + hydrogen chloride (Cl),-35.9,-35.2
CC(C)(C)C1CCCC(N)O1 + methane (C) -> ethane (CC) + CC(C)C1CCCC(N)O1,4.5,3.1